# Computed conformers (gas phase, atoms numbered as in the SMILES, hydrogens last, ±0.004 eV)

## CCc1cscc1C=O

{"conformer": "1", "shape": "C1-C2-C3-C4 0°; C6-C7-C8-O9 179°", "energy_above_the_lowest_ev": 0.000}
{"conformer": "2", "shape": "C1-C2-C3-C4 103°; C6-C7-C8-O9 -2°", "energy_above_the_lowest_ev": 0.059}
{"conformer": "3", "shape": "C1-C2-C3-C4 0°; C6-C7-C8-O9 0°", "energy_above_the_lowest_ev": 0.063}

17
CCc1cscc1C=O conformer 1, 0.000 eV
C 1.0824 -2.0448 0.8217
C 0.9814 -0.5401 0.6319
C -0.2371 -0.1042 -0.1293
C -1.1951 -0.9427 -0.6239
S -2.4512 -0.1090 -1.4463
C -1.7212 1.3943 -1.1486
C -0.5521 1.2638 -0.4399
C 0.2324 2.4462 -0.0769
O 1.2678 2.4299 0.5538
H 1.9851 -2.2949 1.3755
H 0.2306 -2.4317 1.3813
H 1.1231 -2.5649 -0.1353
H 0.9850 -0.0355 1.5990
H 1.8651 -0.1624 0.1159
H -1.2313 -2.0163 -0.5515
H -2.1694 2.3100 -1.4992
H -0.1958 3.4024 -0.4282

17
CCc1cscc1C=O conformer 2, 0.059 eV
C 1.6253 -0.1719 -1.3788
C 0.3984 -0.9854 -0.9691
C -0.6298 -0.1493 -0.2628
C -1.7751 0.3089 -0.8509
S -2.7054 1.2860 0.2063
C -1.5820 1.1070 1.4642
C -0.5212 0.3199 1.0882
C 0.5770 -0.0050 2.0088
O 0.6614 0.4191 3.1415
H 2.1056 0.2799 -0.5114
H 2.3587 -0.8000 -1.8821
H 1.3403 0.6333 -2.0542
H 0.7031 -1.8162 -0.3305
H -0.0595 -1.4282 -1.8536
H -2.1179 0.1189 -1.8547
H -1.7302 1.5657 2.4274
H 1.3513 -0.6827 1.6118

17
CCc1cscc1C=O conformer 3, 0.063 eV
C -1.1757 -0.2966 -2.1236
C -0.9391 0.3654 -0.7753
C 0.2215 -0.2065 -0.0078
C 1.0237 -1.2246 -0.4414
S 2.2492 -1.6174 0.6926
C 1.7169 -0.4283 1.7785
C 0.6311 0.2536 1.2886
C -0.0188 1.3354 2.0407
O 0.3403 1.7116 3.1362
H -2.0291 0.1560 -2.6244
H -0.3079 -0.1856 -2.7729
H -1.3796 -1.3606 -2.0084
H -0.7733 1.4354 -0.9204
H -1.8414 0.2810 -0.1654
H 0.9624 -1.7667 -1.3695
H 2.2031 -0.2627 2.7251
H -0.8832 1.8107 1.5473

## CCCc1cccc(CC)c1

{"conformer": "1", "shape": "C1-C2-C3-C4 -64°; C2-C3-C4-C5 -75°; C7-C8-C9-C10 89°", "energy_above_the_lowest_ev": 0.000}
{"conformer": "2", "shape": "C1-C2-C3-C4 -180°; C2-C3-C4-C5 -89°; C7-C8-C9-C10 90°", "energy_above_the_lowest_ev": 0.001}
{"conformer": "3", "shape": "C1-C2-C3-C4 -180°; C2-C3-C4-C5 90°; C7-C8-C9-C10 90°", "energy_above_the_lowest_ev": 0.002}
{"conformer": "4", "shape": "C1-C2-C3-C4 -64°; C2-C3-C4-C5 105°; C7-C8-C9-C10 91°", "energy_above_the_lowest_ev": 0.003}
{"conformer": "5", "shape": "C1-C2-C3-C4 -64°; C2-C3-C4-C5 106°; C7-C8-C9-C10 -84°", "energy_above_the_lowest_ev": 0.003}

## N#CCCSSCC1CC1

{"conformer": "1", "shape": "C2-C3-C4-S5 -178°; C3-C4-S5-S6 64°; C4-S5-S6-C7 91°; S5-S6-C7-C8 -59°; S6-C7-C8-C9 -145°", "energy_above_the_lowest_ev": 0.000}
{"conformer": "2", "shape": "C2-C3-C4-S5 -58°; C3-C4-S5-S6 -59°; C4-S5-S6-C7 98°; S5-S6-C7-C8 68°; S6-C7-C8-C9 -163°", "energy_above_the_lowest_ev": 0.009}
{"conformer": "3", "shape": "C2-C3-C4-S5 178°; C3-C4-S5-S6 -67°; C4-S5-S6-C7 -88°; S5-S6-C7-C8 -68°; S6-C7-C8-C9 -152°", "energy_above_the_lowest_ev": 0.022}
{"conformer": "4", "shape": "C2-C3-C4-S5 178°; C3-C4-S5-S6 -66°; C4-S5-S6-C7 -85°; S5-S6-C7-C8 179°; S6-C7-C8-C9 80°", "energy_above_the_lowest_ev": 0.026}
{"conformer": "5", "shape": "C2-C3-C4-S5 57°; C3-C4-S5-S6 59°; C4-S5-S6-C7 -95°; S5-S6-C7-C8 -55°; S6-C7-C8-C9 -148°", "energy_above_the_lowest_ev": 0.028}